Calculated bond dissociation enthalpy by substituent (isolated molecules, 298.15 K, from a machine-learned potential, ±0.02 eV)

substituent,molecule,product,bond dissociation enthalpy (eV)
tert-butyl,C#CC(NC(=O)c1ccccc1)C(C)(C)C,C#CC(NC(=O)c1[c]cccc1)C(C)(C)C + [H],4.802
isopropyl,C#CC(NC(=O)c1ccccc1)C(C)C,C#CC(NC(=O)c1[c]cccc1)C(C)C + [H],4.803
ethyl,C#CC(CC)NC(=O)c1ccccc1,C#CC(CC)NC(=O)c1[c]cccc1 + [H],4.803
methyl,C#CC(C)NC(=O)c1ccccc1,C#CC(C)NC(=O)c1[c]cccc1 + [H],4.804
dimethylamino,C#CC(NC(=O)c1ccccc1)N(C)C,C#CC(NC(=O)c1[c]cccc1)N(C)C + [H],4.805
methoxy,C#CC(NC(=O)c1ccccc1)OC,C#CC(NC(=O)c1[c]cccc1)OC + [H],4.807
methylthio,C#CC(NC(=O)c1ccccc1)SC,C#CC(NC(=O)c1[c]cccc1)SC + [H],4.807
phenyl,C#CC(NC(=O)c1ccccc1)c1ccccc1,C#CC(NC(=O)c1[c]cccc1)c1ccccc1 + [H],4.807
ethynyl,C#CC(C#C)NC(=O)c1ccccc1,C#CC(C#C)NC(=O)c1[c]cccc1 + [H],4.808
fluoro,C#CC(F)NC(=O)c1ccccc1,C#CC(F)NC(=O)c1[c]cccc1 + [H],4.808
cyclopropyl,C#CC(NC(=O)c1ccccc1)C1CC1,C#CC(NC(=O)c1[c]cccc1)C1CC1 + [H],4.808
H,C#CCNC(=O)c1ccccc1,C#CCNC(=O)c1[c]cccc1 + [H],4.808
hydroxymethyl,C#CC(CO)NC(=O)c1ccccc1,C#CC(CO)NC(=O)c1[c]cccc1 + [H],4.808
amino,C#CC(N)NC(=O)c1ccccc1,C#CC(N)NC(=O)c1[c]cccc1 + [H],4.809
cyano,C#CC(C#N)NC(=O)c1ccccc1,C#CC(C#N)NC(=O)c1[c]cccc1 + [H],4.809
vinyl,C#CC(C=C)NC(=O)c1ccccc1,C#CC(C=C)NC(=O)c1[c]cccc1 + [H],4.811
chloro,C#CC(Cl)NC(=O)c1ccccc1,C#CC(Cl)NC(=O)c1[c]cccc1 + [H],4.811
trifluoromethyl,C#CC(NC(=O)c1ccccc1)C(F)(F)F,C#CC(NC(=O)c1[c]cccc1)C(F)(F)F + [H],4.811
bromo,C#CC(Br)NC(=O)c1ccccc1,C#CC(Br)NC(=O)c1[c]cccc1 + [H],4.812
mercapto,C#CC(S)NC(=O)c1ccccc1,C#CC(S)NC(=O)c1[c]cccc1 + [H],4.821
formyl,C#CC(C=O)NC(=O)c1ccccc1,C#CC(C=O)NC(=O)c1[c]cccc1 + [H],4.824
carboxy,C#CC(NC(=O)c1ccccc1)C(=O)O,C#CC(NC(=O)c1[c]cccc1)C(=O)O + [H],4.824
nitro,C#CC(NC(=O)c1ccccc1)[N+](=O)[O-],C#CC(NC(=O)c1[c]cccc1)[N+](=O)[O-] + [H],4.825
acetyl,C#CC(NC(=O)c1ccccc1)C(C)=O,C#CC(NC(=O)c1[c]cccc1)C(C)=O + [H],4.827
aminomethyl,C#CC(CN)NC(=O)c1ccccc1,C#CC(CN)NC(=O)c1[c]cccc1 + [H],4.827
methoxycarbonyl,C#CC(NC(=O)c1ccccc1)C(=O)OC,C#CC(NC(=O)c1[c]cccc1)C(=O)OC + [H],4.828
hydroxy,C#CC(O)NC(=O)c1ccccc1,C#CC(O)NC(=O)c1[c]cccc1 + [H],4.828
carbamoyl,C#CC(NC(=O)c1ccccc1)C(N)=O,C#CC(NC(=O)c1[c]cccc1)C(N)=O + [H],4.833
acetamido,C#CC(NC(C)=O)NC(=O)c1ccccc1,C#CC(NC(C)=O)NC(=O)c1[c]cccc1 + [H],4.837
acetoxy,C#CC(NC(=O)c1ccccc1)OC(C)=O,C#CC(NC(=O)c1[c]cccc1)OC(C)=O + [H],4.850
methylsulfonyl,C#CC(NC(=O)c1ccccc1)S(C)(=O)=O,C#CC(NC(=O)c1[c]cccc1)S(C)(=O)=O + [H],4.881

substituent,molecule,product,bond dissociation enthalpy (eV)
H,CSCC(=O)N(C)C,[CH2]SC + CN(C)[C]=O,3.362
ethyl,CCCN(C)C(=O)CSC,CCCN(C)[C]=O + [CH2]SC,3.370
dimethylamino,CSCC(=O)N(C)CN(C)C,[CH2]SC + CN(C)CN(C)[C]=O,3.376
methyl,CCN(C)C(=O)CSC,CCN(C)[C]=O + [CH2]SC,3.382
benzyl,CSCC(=O)N(C)CCc1ccccc1,[CH2]SC + CN([C]=O)CCc1ccccc1,3.387
methoxy,COCN(C)C(=O)CSC,COCN(C)[C]=O + [CH2]SC,3.387
cyclopropyl,CSCC(=O)N(C)CC1CC1,[CH2]SC + CN([C]=O)CC1CC1,3.388
phenyl,CSCC(=O)N(C)Cc1ccccc1,[CH2]SC + CN([C]=O)Cc1ccccc1,3.392
isopropyl,CSCC(=O)N(C)CC(C)C,[CH2]SC + CC(C)CN(C)[C]=O,3.397
methylthio,CSCC(=O)N(C)CSC,[CH2]SC + CSCN(C)[C]=O,3.398
ethynyl,C#CCN(C)C(=O)CSC,C#CCN(C)[C]=O + [CH2]SC,3.402
4-fluorophenyl,CSCC(=O)N(C)Cc1ccc(F)cc1,[CH2]SC + CN([C]=O)Cc1ccc(F)cc1,3.402
tert-butyl,CSCC(=O)N(C)CC(C)(C)C,[CH2]SC + CN([C]=O)CC(C)(C)C,3.403
aminomethyl,CSCC(=O)N(C)CCN,[CH2]SC + CN([C]=O)CCN,3.406
acetoxy,CSCC(=O)N(C)COC(C)=O,[CH2]SC + CC(=O)OCN(C)[C]=O,3.407
fluoro,CSCC(=O)N(C)CF,[CH2]SC + CN([C]=O)CF,3.413
vinyl,C=CCN(C)C(=O)CSC,C=CCN(C)[C]=O + [CH2]SC,3.415
amino,CSCC(=O)N(C)CN,[CH2]SC + CN([C]=O)CN,3.420
allyl,C=CCCN(C)C(=O)CSC,C=CCCN(C)[C]=O + [CH2]SC,3.421
acetamido,CSCC(=O)N(C)CNC(C)=O,[CH2]SC + CC(=O)NCN(C)[C]=O,3.436
trifluoromethyl,CSCC(=O)N(C)CC(F)(F)F,[CH2]SC + CN([C]=O)CC(F)(F)F,3.438
mercapto,CSCC(=O)N(C)CS,[CH2]SC + CN([C]=O)CS,3.439
cyano,CSCC(=O)N(C)CC#N,[CH2]SC + CN([C]=O)CC#N,3.445
chloro,CSCC(=O)N(C)CCl,[CH2]SC + CN([C]=O)CCl,3.448
formyl,CSCC(=O)N(C)CC=O,[CH2]SC + CN([C]=O)CC=O,3.457
methoxycarbonyl,COC(=O)CN(C)C(=O)CSC,COC(=O)CN(C)[C]=O + [CH2]SC,3.462
carboxy,CSCC(=O)N(C)CC(=O)O,[CH2]SC + CN([C]=O)CC(=O)O,3.464
acetyl,CSCC(=O)N(C)CC(C)=O,[CH2]SC + CC(=O)CN(C)[C]=O,3.465
carbamoyl,CSCC(=O)N(C)CC(N)=O,[CH2]SC + CN([C]=O)CC(N)=O,3.465
hydroxymethyl,CSCC(=O)N(C)CCO,[CH2]SC + CN([C]=O)CCO,3.465
bromo,CSCC(=O)N(C)CBr,[CH2]SC + CN([C]=O)CBr,3.467
methylsulfinyl,CSCC(=O)N(C)CS(C)=O,[CH2]SC + CN([C]=O)CS(C)=O,3.468
methylsulfonyl,CSCC(=O)N(C)CS(C)(=O)=O,[CH2]SC + CN([C]=O)CS(C)(=O)=O,3.479
nitro,CSCC(=O)N(C)C[N+](=O)[O-],[CH2]SC + CN([C]=O)C[N+](=O)[O-],3.491
hydroxy,CSCC(=O)N(C)CO,[CH2]SC + CN([C]=O)CO,3.492

substituent,molecule,product,bond dissociation enthalpy (eV)
H,CCOC(=O)CN,CCOC(=O)C[NH] + [H],4.359
isopropyl,CCOC(=O)C(N)C(C)C,CCOC(=O)C([NH])C(C)C + [H],4.364
ethyl,CCOC(=O)C(N)CC,CCOC(=O)C([NH])CC + [H],4.369
tert-butyl,CCOC(=O)C(N)C(C)(C)C,CCOC(=O)C([NH])C(C)(C)C + [H],4.374
methyl,CCOC(=O)C(C)N,CCOC(=O)C(C)[NH] + [H],4.385
benzyl,CCOC(=O)C(N)Cc1ccccc1,CCOC(=O)C([NH])Cc1ccccc1 + [H],4.386
phenyl,CCOC(=O)C(N)c1ccccc1,CCOC(=O)C([NH])c1ccccc1 + [H],4.386
acetamido,CCOC(=O)C(N)NC(C)=O,CCOC(=O)C([NH])NC(C)=O + [H],4.388
amino,CCOC(=O)C(N)N,CCOC(=O)C([NH])N + [H],4.392
aminomethyl,CCOC(=O)C(N)CN,CCOC(=O)C([NH])CN + [H],4.395
cyclopropyl,CCOC(=O)C(N)C1CC1,CCOC(=O)C([NH])C1CC1 + [H],4.396
mercapto,CCOC(=O)C(N)S,CCOC(=O)C([NH])S + [H],4.398
methylthio,CCOC(=O)C(N)SC,CCOC(=O)C([NH])SC + [H],4.403
carbamoyl,CCOC(=O)C(N)C(N)=O,CCOC(=O)C([NH])C(N)=O + [H],4.413
vinyl,C=CC(N)C(=O)OCC,C=CC([NH])C(=O)OCC + [H],4.424
hydroxymethyl,CCOC(=O)C(N)CO,CCOC(=O)C([NH])CO + [H],4.432
ethynyl,C#CC(N)C(=O)OCC,C#CC([NH])C(=O)OCC + [H],4.457
methoxycarbonyl,CCOC(=O)C(N)C(=O)OC,CCOC(=O)C([NH])C(=O)OC + [H],4.459
dimethylamino,CCOC(=O)C(N)N(C)C,CCOC(=O)C([NH])N(C)C + [H],4.460
acetyl,CCOC(=O)C(N)C(C)=O,CCOC(=O)C([NH])C(C)=O + [H],4.468
hydroxy,CCOC(=O)C(N)O,CCOC(=O)C([NH])O + [H],4.470
cyano,CCOC(=O)C(N)C#N,CCOC(=O)C([NH])C#N + [H],4.472
carboxy,CCOC(=O)C(N)C(=O)O,CCOC(=O)C([NH])C(=O)O + [H],4.489
acetoxy,CCOC(=O)C(N)OC(C)=O,CCOC(=O)C([NH])OC(C)=O + [H],4.502
methylsulfonyl,CCOC(=O)C(N)S(C)(=O)=O,CCOC(=O)C([NH])S(C)(=O)=O + [H],4.503
trifluoromethyl,CCOC(=O)C(N)C(F)(F)F,CCOC(=O)C([NH])C(F)(F)F + [H],4.513
methoxy,CCOC(=O)C(N)OC,CCOC(=O)C([NH])OC + [H],4.531
formyl,CCOC(=O)C(N)C=O,CCOC(=O)C([NH])C=O + [H],4.534
bromo,CCOC(=O)C(N)Br,CCOC(=O)C([NH])Br + [H],4.536
nitro,CCOC(=O)C(N)[N+](=O)[O-],CCOC(=O)C([NH])[N+](=O)[O-] + [H],4.578
fluoro,CCOC(=O)C(N)F,CCOC(=O)C([NH])F + [H],4.592
chloro,CCOC(=O)C(N)Cl,CCOC(=O)C([NH])Cl + [H],4.606